Calculated isomers (gas phase, 298.15 K)

C4H5BO5 (±1.9 kJ/mol)

isomer: relative enthalpy (kJ/mol)
- O=C=C(CC(=O)O)B(O)O: 75.9
- O=C1C[C@@H](B(O)O)C(=O)O1: 0.0

C13H13NO (±1 kJ/mol)

- C=C[C@@H](C#N)OC/C=C\c1ccccc1: 10.8
- C=C[C@@H](C#N)OC/C=C/c1ccccc1: 0.0

C9H13NO (±0.9 kJ/mol)

- C=CC/C(=N/CC#CC)OC: 18.9
- C=CC/C(=N\CC#CC)OC: 0.0

C10H11N5O7S (±4 kJ/mol)

- CS(=O)(=O)c1cc(OC(=O)[C@@H](/C=N\O)C(N)=O)nnc1C(N)=O: 43.6
- O=C(O)Oc1nnn(CCO[C@@H](CSc2ncco2)C(=O)O)n1: 0.0